# Enthalpies of homolysis, computed (gas phase, 298.15 K, some bonds left out, ±0.5 kcal/mol)

## COC(=O)c1nnno1

bond	radicals formed	enthalpy of homolysis (kcal/mol)
C-O	methyl radical, [CH3] + [O]C(=O)c1nnno1	92.2
C-H	[CH2]OC(=O)c1nnno1 + hydrogen atom, [H]	100.2
C-O	methoxy radical, C[O] + O=[C]c1nnno1	102.6

## COC(=O)c1nnon1

bond	radicals formed	enthalpy of homolysis (kcal/mol)
C-O	methyl radical, [CH3] + [O]C(=O)c1nnon1	91.3
C-O	methoxy radical, C[O] + O=[C]c1nnon1	101.4
C-C	CO[C]=O + [c]1nnon1	110.2

## COC(=O)c1occ2nnccc12

bond	radicals formed	enthalpy of homolysis (kcal/mol)
C-O	methyl radical, [CH3] + [O]C(=O)c1occ2nnccc12	90.1
C-H	[CH2]OC(=O)c1occ2nnccc12 + hydrogen atom, [H]	99.5
C-O	methoxy radical, C[O] + O=[C]c1occ2nnccc12	100.1
C-H	COC(=O)c1occ2nn[c]cc12 + hydrogen atom, [H]	111.9
C-H	COC(=O)c1occ2nnc[c]c12 + hydrogen atom, [H]	112.9
C-C	CO[C]=O + [c]1occ2nnccc12	115.5
C-H	COC(=O)c1o[c]c2nnccc12 + hydrogen atom, [H]	120.9

## COC(=O)c1ocnc1F

bond	radicals formed	enthalpy of homolysis (kcal/mol)
C-O	methyl radical, [CH3] + [O]C(=O)c1ocnc1F	90.2
C-H	[CH2]OC(=O)c1ocnc1F + hydrogen atom, [H]	99.6
C-O	methoxy radical, C[O] + O=[C]c1ocnc1F	99.8
C-C	CO[C]=O + Fc1[c]ocn1	116.0
C-H	COC(=O)c1o[c]nc1F + hydrogen atom, [H]	119.9
C-F	COC(=O)c1[c]nco1 + fluorine atom, [F]	129.5

## COC(=O)c1sc(C(N)(F)F)nc1S(=O)(=O)c1cncnn1

bond	radicals formed	enthalpy of homolysis (kcal/mol)
C-S	COC(=O)c1sc(C(N)(F)F)nc1[S](=O)=O + [c]1cncnn1	75.4
C-S	COC(=O)c1[c]nc(C(N)(F)F)s1 + O=[S](=O)c1cncnn1	80.2
C-O	methyl radical, [CH3] + NC(F)(F)c1nc(S(=O)(=O)c2cncnn2)c(C([O])=O)s1	91.8
C-N	COC(=O)c1sc([C](F)F)nc1S(=O)(=O)c1cncnn1 + amino radical, [NH2]	92.7
C-H	[CH2]OC(=O)c1sc(C(N)(F)F)nc1S(=O)(=O)c1cncnn1 + hydrogen atom, [H]	100.3
C-O	methoxy radical, C[O] + NC(F)(F)c1nc(S(=O)(=O)c2cncnn2)c([C]=O)s1	101.7
C-F	COC(=O)c1sc([C](N)F)nc1S(=O)(=O)c1cncnn1 + fluorine atom, [F]	102.0
C-C	COC(=O)c1s[c]nc1S(=O)(=O)c1cncnn1 + N[C](F)F	103.9
C-H	COC(=O)c1sc(C(N)(F)F)nc1S(=O)(=O)c1[c]ncnn1 + hydrogen atom, [H]	108.1
N-H	COC(=O)c1sc(C([NH])(F)F)nc1S(=O)(=O)c1cncnn1 + hydrogen atom, [H]	109.0
C-C	CO[C]=O + NC(F)(F)c1nc(S(=O)(=O)c2cncnn2)[c]s1	110.4
C-H	COC(=O)c1sc(C(N)(F)F)nc1S(=O)(=O)c1cn[c]nn1 + hydrogen atom, [H]	110.8

## COC(=O)n1c(C(F)F)nc(SC)c1C#N

bond	radicals formed	enthalpy of homolysis (kcal/mol)
C-S	COC(=O)n1c(C(F)F)nc([S])c1C#N + methyl radical, [CH3]	70.1
C-N	CO[C]=O + CSC1=C(C#N)[N]C(C(F)F)=N1	75.3
C-O	methyl radical, [CH3] + CSc1nc(C(F)F)n(C([O])=O)c1C#N	92.3
C-S	COC(=O)n1c(C#N)[c]nc1C(F)F + C[S]	94.1
C-H	COC(=O)n1c([C](F)F)nc(SC)c1C#N + hydrogen atom, [H]	95.6
C-H	[CH2]Sc1nc(C(F)F)n(C(=O)OC)c1C#N + hydrogen atom, [H]	95.6
C-H	[CH2]OC(=O)n1c(C(F)F)nc(SC)c1C#N + hydrogen atom, [H]	101.2
C-O	methoxy radical, C[O] + CSc1nc(C(F)F)n([C]=O)c1C#N	102.0
C-F	COC(=O)n1c([CH]F)nc(SC)c1C#N + fluorine atom, [F]	102.6
C-C	COC(=O)n1[c]nc(SC)c1C#N + F[CH]F	106.8
C-C	COC(=O)n1[c]c(SC)nc1C(F)F + [C]#N	139.3

## COC(=O)n1cc(C#N)cn1

bond	radicals formed	enthalpy of homolysis (kcal/mol)
C-O	methyl radical, [CH3] + N#Cc1cnn(C([O])=O)c1	91.2
C-H	[CH2]OC(=O)n1cc(C#N)cn1 + hydrogen atom, [H]	100.7
C-N	CO[C]=O + N#CC1=C[N]N=C1	101.7
C-O	methoxy radical, C[O] + N#Cc1cnn([C]=O)c1	103.2
C-H	COC(=O)n1cc(C#N)[c]n1 + hydrogen atom, [H]	118.6
C-H	COC(=O)n1[c]c(C#N)cn1 + hydrogen atom, [H]	122.8
C-C	COC(=O)n1c[c]cn1 + [C]#N	140.2

## COC(=O)n1ccc(C)n1

bond	radicals formed	enthalpy of homolysis (kcal/mol)
C-O	methyl radical, [CH3] + Cc1ccn(C([O])=O)n1	88.9
C-H	[CH2]c1ccn(C(=O)OC)n1 + hydrogen atom, [H]	92.1
C-N	CO[C]=O + CC1=N[N]C=C1	98.1
C-H	[CH2]OC(=O)n1ccc(C)n1 + hydrogen atom, [H]	100.0
C-O	methoxy radical, C[O] + Cc1ccn([C]=O)n1	101.2
C-C	COC(=O)n1cc[c]n1 + methyl radical, [CH3]	109.7
C-H	COC(=O)n1c[c]c(C)n1 + hydrogen atom, [H]	120.3
C-H	COC(=O)n1[c]cc(C)n1 + hydrogen atom, [H]	120.9